# Computed enthalpies of isomers (isolated molecules, 298.15 K, ±1.1 kJ/mol)

## C17H25N3O3S

| isomer | ΔH relative to the lowest isomer listed (kJ/mol) |
| --- | --- |
| NCN(C(=O)N[C@@H]1CC[C@@H]1CC(=O)[C@H]1CCCOC1)c1cccs1 | 12.8 |
| NCN(C(=O)N[C@@H]1CC[C@H]1CC(=O)[C@@H]1CCCOC1)c1cccs1 | 11.6 |
| NCN(C(=O)N[C@@H]1CC[C@H]1CC(=O)[C@H]1CCCOC1)c1cccs1 | 1.9 |
| NCN(C(=O)N[C@@H]1CC[C@@H]1CC(=O)[C@@H]1CCCOC1)c1cccs1 | 0.0 |

## C11H12N2O3S

| isomer | ΔH relative to the lowest isomer listed (kJ/mol) |
| --- | --- |
| CO[C@@H]1C[C@]1(C)OC(=O)c1c(C#N)nsc1C | 4.2 |
| CO[C@@H]1C[C@@]1(C)OC(=O)c1c(C#N)nsc1C | 0.0 |

## C8H15NO2

| isomer | ΔH relative to the lowest isomer listed (kJ/mol) |
| --- | --- |
| COC/C=C/C(=O)CN(C)C | 0.3 |
| COC/C=C\C(=O)CN(C)C | 0.0 |